Relaxed molecules, calculated positions (Å). Atoms in no particular order

Positions:
H1 -3.62 0.92 1.98
H2 -2.94 2.07 -0.10
H3 2.50 1.31 -3.94
H4 1.94 2.63 -5.11
C5 -0.26 0.02 0.28
H6 -0.25 -1.99 2.92
C7 -0.65 -0.63 1.45
H8 -0.06 2.99 -3.76
O9 1.89 -1.85 0.63
H10 1.11 0.75 -1.96
H11 -2.16 -0.81 2.97
H12 2.90 -3.25 2.55
C13 -1.09 1.00 -0.28
C14 -2.68 0.67 1.50
H15 -1.42 2.46 -1.84
C16 -0.72 1.70 -1.51
C17 -2.30 1.32 0.34
C18 1.81 -3.29 2.53
C19 1.76 2.05 -4.21
H20 1.51 -4.25 2.10
C21 -1.86 -0.30 2.06
H22 1.43 -3.23 3.55
C23 0.38 1.50 -2.25
H24 0.68 -0.25 -0.17
C25 1.30 -2.18 1.65
N26 0.13 -1.62 2.07
C27 0.67 2.24 -3.46

SMILES: C=C/C=C/c1cccc(NC(C)=O)c1

Positions:
H1 2.49 1.71 0.08
O2 -1.20 -1.29 0.10
C3 2.40 0.67 0.34
O4 -2.10 0.64 -0.63
H5 -3.65 -0.42 0.26
F6 4.66 0.52 0.87
C7 3.46 -0.03 0.76
C8 1.12 0.02 0.24
H9 1.05 -1.04 0.51
N10 0.09 0.67 -0.15
H11 3.44 -1.07 1.04
H12 -4.05 0.69 -1.09
H13 -3.27 -0.89 -1.41
C14 -3.35 -0.05 -0.72
C15 -1.09 -0.12 -0.20

SMILES: COC(=O)/N=C/C=C/F

Positions:
C1 -1.03 0.05 -0.58
H2 -0.27 2.03 0.91
C3 1.09 -0.01 1.51
C4 1.28 0.82 0.35
H5 -1.76 -1.91 -1.15
C6 0.22 0.89 -0.69
H7 0.82 -1.30 3.35
C8 -0.84 -1.33 -1.19
H9 0.56 1.06 -1.71
H10 -1.85 0.58 -1.08
H11 -0.54 -1.26 -2.24
H12 -0.06 -1.88 -0.66
H13 2.30 0.97 0.05
N14 0.44 2.03 0.18
C15 0.94 -0.70 2.49
H16 -1.30 -0.04 0.47

SMILES: C#C[C@@H]1N[C@@H]1CC

Positions:
O1 0.50 -1.74 1.84
H2 0.19 -4.18 2.14
H3 1.87 2.38 -3.67
H4 0.58 1.06 2.91
O5 -0.45 -0.84 0.00
C6 0.22 0.42 0.30
H7 2.62 1.06 -1.38
C8 -0.33 1.45 2.48
C9 -1.09 -3.02 0.57
S10 -0.29 -4.59 0.96
H11 -1.57 1.61 0.79
H12 -0.85 2.55 -3.48
C13 1.62 1.34 -1.69
H14 1.17 0.20 0.77
C15 0.48 1.09 -1.00
C16 -0.24 -1.82 0.89
C17 -0.11 2.13 -2.83
H18 -1.33 -3.03 -0.49
H19 -0.97 2.04 3.13
H20 -2.02 -2.91 1.12
C21 1.23 2.02 -2.88
C22 -0.65 1.23 1.21
O23 -0.59 1.57 -1.68

SMILES: C=C[C@@H](OC(=O)CS)c1ccco1

Positions:
C1 0.22 -1.62 -2.39
H2 0.21 0.69 -0.99
H3 -0.20 -2.48 -2.90
N4 1.61 -1.93 -2.05
C5 -1.27 0.32 0.53
H6 0.04 3.24 1.88
O7 2.18 2.33 0.16
H8 -3.14 -2.50 0.74
H9 -2.85 -0.31 1.84
H10 1.64 -2.67 -1.36
H11 -1.74 -3.11 -1.20
C12 -0.66 -1.26 -1.21
C13 -1.60 -2.15 -0.72
H14 0.23 -0.80 -3.10
C15 0.06 2.25 1.43
C16 1.38 1.67 1.16
C17 2.61 2.38 1.52
C18 -1.11 1.63 1.19
C19 -2.23 -0.58 0.99
H20 2.54 3.36 1.98
H21 2.05 -1.12 -1.63
C22 -2.39 -1.81 0.37
H23 -2.02 2.12 1.51
H24 3.51 1.82 1.74
H25 1.43 0.59 1.10
C26 -0.50 -0.03 -0.59

SMILES: NCc1cccc(/C=C\[C@@H]2CO2)c1

Positions:
C1 0.21 -0.91 0.66
C2 0.50 1.12 1.81
H3 1.40 1.65 2.13
C4 -0.57 0.68 -2.53
C5 -0.38 0.12 -0.26
H6 -0.16 0.42 -3.50
C7 0.19 -2.35 0.29
F8 0.72 -3.11 1.28
C9 0.69 -0.37 1.78
H10 -0.65 2.24 0.30
F11 -1.11 -2.76 0.12
H12 -0.29 1.38 2.52
H13 0.72 -2.56 -0.63
O14 0.10 -0.11 -1.57
H15 -0.43 1.75 -2.35
H16 1.13 -0.94 2.59
H17 0.97 1.77 -0.21
H18 -1.65 0.46 -2.53
C19 0.09 1.45 0.36
H20 -1.48 0.05 -0.27

SMILES: CO[C@@H]1CCC=C1C(F)F

Positions:
H1 -0.16 -3.03 -0.19
C2 1.44 0.60 0.26
H3 2.43 0.34 -0.08
N4 -0.19 2.20 1.06
H5 -1.49 -2.20 0.68
H6 -0.39 3.18 0.96
H7 -1.70 -2.68 -1.03
O8 -1.45 0.16 -0.84
O9 0.40 -0.97 -2.01
H10 -0.94 1.62 0.74
O11 0.56 -0.50 0.41
C12 1.06 1.83 0.59
C13 -0.99 -2.34 -0.27
H14 1.80 2.61 0.53
S15 -0.38 -0.80 -0.83

SMILES: CS(=O)(=O)O/C=C\N

Positions:
H1 -1.69 -1.59 0.41
H2 0.60 3.44 1.65
H3 0.28 -0.26 -1.50
H4 2.28 2.93 1.41
O5 0.04 1.92 -0.72
H6 -1.69 0.12 -0.02
H7 1.43 3.88 0.16
C8 -1.46 -0.88 -0.39
C9 -2.29 -1.17 -1.63
H10 -3.35 -1.14 -1.40
H11 -2.08 -0.44 -2.41
C12 0.79 1.86 0.23
H13 1.81 0.77 1.63
C14 1.33 3.10 0.91
O15 0.96 -2.79 1.01
H16 -2.06 -2.16 -2.02
N17 1.22 0.69 0.81
H18 0.29 -1.96 -1.01
N19 1.32 -1.47 1.35
H20 1.39 -3.29 1.71
C21 0.87 -0.63 0.50
C22 0.04 -0.95 -0.70

SMILES: CCC/C(=N\O)NC(C)=O